Bond lengths and angles (calculated, isolated molecules, atoms numbered as in the SMILES, hydrogens last)

**N#Cc1cc(C(N)=O)[nH]n1**

bond: length (Å)
N1#C2: 1.157
C2-C3: 1.427
C3:C4: 1.408
C4:C5: 1.380
C5-C6: 1.480
C6-N7: 1.350
C6=O8: 1.218
C5:N9: 1.351
N9:N10: 1.326
N10:C3: 1.338

angle: value (degrees)
N1-C2-C3: 177.3
C2-C3-C4: 127.2
C2-C3-N10: 120.8
C4-C3-N10: 112.0
C3-C4-C5: 103.9
C4-C5-C6: 136.0
C4-C5-N9: 106.3
C6-C5-N9: 117.8
C5-C6-N7: 116.2
C5-C6-O8: 119.9
N7-C6-O8: 123.9
C5-N9-N10: 113.9
N9-N10-C3: 103.9

**N#Cc1cc(C2CC2)[nH]n1**

bond: length (Å)
N1#C2: 1.157
C2-C3: 1.428
C3:C4: 1.410
C4:C5: 1.378
C5-C6: 1.474
C6-C7: 1.503
C7-C8: 1.500
C5:N9: 1.357
N9:N10: 1.335
N10:C3: 1.334
C8-C6: 1.509

angle: value (degrees)
N1-C2-C3: 177.6
C2-C3-C4: 127.3
C2-C3-N10: 120.5
C4-C3-N10: 112.2
C3-C4-C5: 104.5
C4-C5-C6: 132.4
C4-C5-N9: 105.5
C6-C5-N9: 122.1
C5-C6-C7: 119.3
C5-C6-C8: 119.3
C7-C6-C8: 59.7
C6-C7-C8: 60.3
C7-C8-C6: 59.9
C5-N9-N10: 114.3

**N#Cc1cc(Cl)n[nH]1**

bond: length (Å)
N1#C2: 1.158
C2-C3: 1.420
C3:C4: 1.379
C4:C5: 1.404
C5-Cl6: 1.703
C5:N7: 1.326
N7:N8: 1.337
N8:C3: 1.356

angle: value (degrees)
N1-C2-C3: 179.5
C2-C3-C4: 131.0
C2-C3-N8: 122.2
C4-C3-N8: 106.8
C3-C4-C5: 103.4
C4-C5-Cl6: 126.6
C4-C5-N7: 112.9
Cl6-C5-N7: 120.5
C5-N7-N8: 104.1
N7-N8-C3: 112.8

**NC(=O)c1cc(Br)n[nH]1**

bond: length (Å)
N1-C2: 1.352
C2=O3: 1.218
C2-C4: 1.478
C4:C5: 1.383
C5:C6: 1.404
C6-Br7: 1.862
C6:N8: 1.327
N8:N9: 1.337
N9:C4: 1.348

angle: value (degrees)
N1-C2-O3: 123.7
N1-C2-C4: 116.0
O3-C2-C4: 120.3
C2-C4-C5: 135.5
C2-C4-N9: 118.1
C5-C4-N9: 106.5
C4-C5-C6: 103.5
C5-C6-Br7: 126.8
C5-C6-N8: 112.8
Br7-C6-N8: 120.4
C6-N8-N9: 103.7
N8-N9-C4: 113.5

**NC(=O)c1cc(C(=O)O)[nH]n1**

bond: length (Å)
N1-C2: 1.352
C2=O3: 1.217
C2-C4: 1.485
C4:C5: 1.404
C5:C6: 1.378
C6-C7: 1.464
C7=O8: 1.207
C7-O9: 1.339
C6:N10: 1.356
N10:N11: 1.327
N11:C4: 1.338

angle: value (degrees)
N1-C2-O3: 124.3
N1-C2-C4: 114.6
O3-C2-C4: 121.1
C2-C4-C5: 126.6
C2-C4-N11: 121.6
C5-C4-N11: 111.8
C4-C5-C6: 104.0
C5-C6-C7: 134.2
C5-C6-N10: 106.8
C7-C6-N10: 119.0
C6-C7-O8: 123.3
C6-C7-O9: 112.6
O8-C7-O9: 124.1
C6-N10-N11: 112.8

**NC(=O)c1cc(CO)n[nH]1**

bond: length (Å)
N1-C2: 1.353
C2=O3: 1.219
C2-C4: 1.477
C4:C5: 1.381
C5:C6: 1.409
C6-C7: 1.492
C7-O8: 1.422
C6:N9: 1.335
N9:N10: 1.334
N10:C4: 1.350

angle: value (degrees)
N1-C2-O3: 123.5
N1-C2-C4: 116.0
O3-C2-C4: 120.5
C2-C4-C5: 135.6
C2-C4-N10: 118.1
C5-C4-N10: 106.3
C4-C5-C6: 104.6
C5-C6-C7: 128.7
C5-C6-N9: 111.1
C7-C6-N9: 120.2
C6-C7-O8: 112.5
C6-N9-N10: 104.8
N9-N10-C4: 113.2